Deprotonation enthalpy by substituent (computed, isolated molecules, 298.15 K, ±0.4 kcal/mol)

substituent	molecule	product	deprotonation enthalpy (kcal/mol)
nitro	N#CCC(N)C[N+](=O)[O-]	N#CCC([NH-])C[N+](=O)[O-]	366.2
methylsulfonyl	CS(=O)(=O)CC(N)CC#N	CS(=O)(=O)CC([NH-])CC#N	366.3
acetamido	CC(=O)NCC(N)CC#N	CC(=O)NCC([NH-])CC#N	367.5
cyano	N#CCC(N)CC#N	N#CCC([NH-])CC#N	369.3
hydroxymethyl	N#CCC(N)CCO	N#CCC([NH-])CCO	369.4
hydroxy	N#CCC(N)CO	N#CCC([NH-])CO	371.5
chloro	N#CCC(N)CCl	N#CCC([NH-])CCl	372.4
acetyl	CC(=O)CC(N)CC#N	CC(=O)CC([NH-])CC#N	373.2
formyl	N#CCC(N)CC=O	N#CCC([NH-])CC=O	373.3
trifluoromethyl	N#CCC(N)CC(F)(F)F	N#CCC([NH-])CC(F)(F)F	373.8
acetoxy	CC(=O)OCC(N)CC#N	CC(=O)OCC([NH-])CC#N	374.6
methylthio	CSCC(N)CC#N	CSCC([NH-])CC#N	375.4
fluoro	N#CCC(N)CF	N#CCC([NH-])CF	375.4
amino	N#CCC(N)CN	N#CCC([NH-])CN	376.4
methoxycarbonyl	COC(=O)CC(N)CC#N	COC(=O)CC([NH-])CC#N	376.9
tert-butyl	CC(C)(C)CC(N)CC#N	CC(C)(C)CC([NH-])CC#N	377.1
benzyl	N#CCC(N)CCc1ccccc1	N#CCC([NH-])CCc1ccccc1	377.3
ethynyl	C#CCC(N)CC#N	C#CCC([NH-])CC#N	377.5
phenyl	N#CCC(N)Cc1ccccc1	N#CCC([NH-])Cc1ccccc1	377.7
aminomethyl	N#CCC(N)CCN	N#CCC([NH-])CCN	378.5
isopropyl	CC(C)CC(N)CC#N	CC(C)CC([NH-])CC#N	378.6
vinyl	C=CCC(N)CC#N	C=CCC([NH-])CC#N	379.1
ethyl	CCCC(N)CC#N	CCCC([NH-])CC#N	379.9
methyl	CCC(N)CC#N	CCC([NH-])CC#N	380.4
dimethylamino	CN(C)CC(N)CC#N	CN(C)CC([NH-])CC#N	380.5
cyclopropyl	N#CCC(N)CC1CC1	N#CCC([NH-])CC1CC1	380.7
methoxy	COCC(N)CC#N	COCC([NH-])CC#N	380.9
H	CC(N)CC#N	CC([NH-])CC#N	381.8